# Isomers (calculated, gas phase, 298.15 K)

## C14H16N3O2P (±0.9 kcal/mol)

isomer                                         relative enthalpy (kcal/mol)
C[P@@](CC(=O)Nc1ccccc1)c1cncnc1CO              0.0
C#Cc1cnc2c(n1)CC[C@@H](C(N)=O)[C@]2(C=O)P(C)C  36.3

## C7H11F (±0.18 kcal/mol)

isomer                 relative enthalpy (kcal/mol)
C=C[C@@H]1CC[C@H]1CF   0.0
C=C[C@@H]1CC[C@@H]1CF  1.4

## C12H16O (±0.6 kcal/mol)

isomer                    relative enthalpy (kcal/mol)
CC(=O)CCCCc1ccccc1        0.0
C=CCCCc1ccc(OC)cc1        25.9
c1ccc(CCCC[C@@H]2CO2)cc1  29.8

## C10H18OSi (±0.2 kcal/mol)

isomer                               relative enthalpy (kcal/mol)
C=C[C@@H]1CC[C@H]([Si](C)(C)C)C1=O   0.0
C=C[C@@H]1CC[C@@H]([Si](C)(C)C)C1=O  0.2

## C8H10F6 (±0.2 kcal/mol)

isomer                               relative enthalpy (kcal/mol)
FC(F)(F)[C@H]1CC[C@H](C(F)(F)F)CC1   0.0
FC(F)(F)[C@H]1CC[C@@H](C(F)(F)F)CC1  2.3

## C19H31NO2 (±0.9 kcal/mol)

isomer                                                             relative enthalpy (kcal/mol)
O=C(N/C=C\[C@@H]1CCCC[C@H]1OC1CCCC1)C1CCCC1                        0.0
O=C(N[C@@H]1CC[C@@H]2CCCCC[C@H]2C1)[C@@H]1CCO[C@@H]2C[C@@H]2C1     14.6
O=[N+]([O-])[C@@H]1C[C@@H]2CCCCCC[C@H]2[C@@H]1C[C@]12CCC[C@H]1CC2  72.8

## C11H10N2O (±0.2 kcal/mol)

isomer                   relative enthalpy (kcal/mol)
C#CCCC(=O)/N=C/c1ccncc1  0.0
C#CCCC(=O)/N=C\c1ccncc1  2.8

## C6H13BO6 (±0.6 kcal/mol)

isomer                  relative enthalpy (kcal/mol)
COC(CB(O)O)(CC(=O)O)OC  0.0
COC(CCC(=O)O)(OC)B(O)O  5.2
COC(=O)C(CB(O)O)(OC)OC  15.1